Computed electron affinities of radicals (gas phase, 298.15 K, ±0.5 kcal/mol):

radical: anion, electron affinity (kcal/mol)
N#C[CH]CCB(O)O: N#C[CH-]CCB(O)O, 41.0
N#CCCCB([O])O: N#CCCCB([O-])O, 83.4